Calculated positions (Å), displacements from the relaxed shape (Å), forces (eV/Å, ±0.009) and work on the way back, half of force times distance (eV), distorted molecules. Atoms in the order of the SMILES, hydrogens last

**CC(=O)N/C=C/C=C/C(C)C**

atom x y z dx dy dz Fx Fy Fz work
C1 -1.820 1.112 -5.081 -0.026 -0.071 0.032 2.503 4.091 -3.044 0.226
C2 -0.656 1.060 -4.159 0.006 0.033 -0.030 -2.300 -1.276 1.626 0.052
O3 0.494 1.184 -4.442 -0.008 0.017 0.001 1.388 0.377 -0.557 0.003
N4 -1.080 0.714 -2.876 -0.037 0.024 -0.021 3.318 -0.019 0.722 0.069
C5 -0.097 0.441 -1.857 0.030 -0.029 -0.026 -3.136 -0.508 1.419 0.058
C6 -0.472 0.021 -0.594 0.003 -0.108 -0.012 2.518 1.429 -1.140 0.067
C7 0.531 -0.111 0.508 0.035 -0.021 0.038 -2.288 0.347 -3.949 0.119
C8 0.168 -0.404 1.712 -0.011 0.026 -0.015 -0.025 -1.938 2.823 0.046
C9 1.209 -0.734 2.763 0.044 -0.079 -0.067 -2.672 3.461 1.802 0.256
C10 1.093 -2.099 3.327 0.022 -0.012 -0.025 -1.402 0.959 1.395 0.039
C11 0.878 0.369 3.945 -0.056 0.028 -0.021 1.230 -4.166 1.643 0.110
H12 -2.743 1.304 -4.685 0.018 -0.008 -0.053 -2.174 0.129 1.435 0.058
H13 -1.621 2.069 -5.789 -0.036 0.030 -0.042 -0.367 -2.029 1.468 0.055
H14 -1.852 0.330 -5.769 -0.022 0.033 -0.025 0.081 -1.551 -0.828 0.016
H15 -2.022 0.578 -2.641 0.001 -0.016 0.014 -1.130 -0.103 0.009 0.000
H16 0.898 0.622 -2.148 -0.002 0.020 -0.009 0.967 0.090 -0.346 -0.001
H17 -1.484 -0.024 -0.300 0.040 -0.033 0.027 -1.116 -0.252 0.029 0.018
H18 1.512 -0.020 0.159 -0.030 -0.054 -0.044 1.575 0.108 0.052 0.028
H19 -0.891 -0.594 1.987 -0.022 -0.041 -0.003 0.720 0.314 -0.259 0.014
H20 2.161 -0.502 2.351 -0.008 -0.007 -0.074 0.966 -0.021 -0.191 -0.003
H21 1.727 -2.244 4.159 -0.051 0.007 -0.007 1.168 -0.147 0.710 0.033
H22 0.105 -2.294 3.770 0.036 -0.008 0.034 -0.033 0.155 -0.535 0.010
H23 1.289 -2.768 2.580 0.011 0.041 0.016 0.443 -2.123 -1.670 0.054
H24 1.098 1.341 3.656 0.057 -0.026 0.037 -0.188 1.800 -0.805 0.044
H25 1.684 0.153 4.792 0.043 -0.020 0.014 -1.954 0.316 -1.279 0.054
H26 -0.201 0.182 4.322 -0.128 -0.044 -0.049 1.907 0.557 -0.528 0.121

Sum of the work: 1.545 eV. Energy above the relaxed shape: 1.600 eV

**CCCC(=O)/N=C\B(O)O**

atom x y z dx dy dz Fx Fy Fz work
C1 2.922 -0.495 0.975 -0.007 -0.011 0.011 0.030 0.591 -0.468 0.006
C2 1.559 -0.345 1.634 -0.003 -0.013 0.017 -0.526 0.141 -1.151 0.010
C3 0.658 0.637 0.820 -0.011 -0.008 -0.048 0.286 -0.346 3.280 0.079
C4 0.212 0.122 -0.462 0.032 0.004 -0.006 -0.890 -0.539 -0.330 0.014
O5 0.306 -1.041 -0.794 0.001 -0.001 0.016 0.186 -0.727 -0.308 0.002
N6 -0.350 1.077 -1.264 0.026 -0.022 0.020 -2.633 1.061 -1.783 0.064
C7 -1.607 1.062 -1.681 -0.009 -0.003 -0.017 2.043 -1.280 1.385 0.019
B8 -2.735 -0.039 -1.293 -0.019 -0.033 -0.005 1.223 1.785 -0.269 0.040
O9 -2.481 -1.281 -0.974 -0.025 0.018 0.028 1.475 -2.242 0.162 0.036
O10 -3.973 0.431 -1.279 0.018 -0.030 0.022 -0.713 1.549 -0.402 0.034
H11 3.462 0.478 0.916 0.010 0.006 -0.019 -0.402 -0.620 0.186 0.006
H12 2.824 -0.863 -0.048 -0.008 -0.011 0.008 -0.003 -0.043 0.107 -0.001
H13 3.525 -1.192 1.528 -0.024 -0.005 0.012 0.378 -0.254 0.180 0.003
H14 1.710 -0.004 2.643 0.032 -0.026 0.001 -0.211 0.399 0.400 0.008
H15 1.021 -1.296 1.693 -0.045 0.006 0.028 0.295 0.009 -0.050 0.007
H16 1.169 1.564 0.718 -0.003 -0.032 0.027 0.354 0.840 -0.326 0.018
H17 -0.243 0.881 1.455 -0.013 -0.002 0.011 0.562 -0.245 -0.808 0.008
H18 -1.910 1.850 -2.339 -0.019 -0.030 -0.013 0.117 0.577 -0.319 0.008
H19 -1.530 -1.519 -1.089 -0.015 -0.006 -0.028 -0.782 0.196 0.228 -0.002
H20 -4.635 -0.209 -1.106 -0.007 0.017 -0.014 -0.791 -0.857 0.287 0.007

Sum of the work: 0.366 eV. Energy above the relaxed shape: 0.366 eV

**CN(C)[C@H]1C=CC=CC1=O**

atom x y z dx dy dz Fx Fy Fz work
C1 2.420 0.030 0.549 -0.117 0.019 0.305 3.220 -0.048 -8.525 1.489
N2 1.224 -0.615 0.302 0.000 0.000 0.000 -1.838 -0.677 2.017 0.000
C3 0.667 -0.534 1.643 0.000 0.000 0.000 -1.550 -0.708 0.539 0.000
C4 0.285 -0.148 -0.715 0.000 0.000 0.000 0.292 0.299 -0.014 0.000
C5 -0.775 -1.189 -0.917 0.000 0.000 0.000 0.067 -0.104 0.114 0.000
C6 -2.084 -0.911 -0.889 0.000 0.000 0.000 0.035 0.045 -0.010 0.000
C7 -2.559 0.441 -0.625 0.000 0.000 0.000 0.015 0.008 0.003 0.000
C8 -1.713 1.468 -0.417 0.000 0.000 0.000 0.017 -0.016 -0.003 0.000
C9 -0.259 1.268 -0.457 0.000 0.000 0.000 -0.028 0.017 0.013 0.000
O10 0.511 2.196 -0.279 0.000 0.000 0.000 0.033 -0.034 0.008 0.000
H11 2.925 -0.055 -0.771 0.000 0.000 0.000 -0.703 0.419 2.966 0.000
H12 2.529 1.063 0.545 0.000 0.000 0.000 -0.405 1.957 1.091 0.000
H13 3.206 -0.541 0.904 0.000 0.000 0.000 0.944 -1.119 1.709 0.000
H14 1.323 -1.064 2.332 0.000 0.000 0.000 -0.058 -0.001 -0.038 0.000
H15 0.561 0.500 1.998 0.000 0.000 0.000 -0.006 -0.033 -0.051 0.000
H16 -0.311 -1.014 1.665 0.000 0.000 0.000 -0.146 -0.029 0.195 0.000
H17 0.850 -0.069 -1.651 0.000 0.000 0.000 0.117 0.017 0.001 0.000
H18 -0.418 -2.197 -1.080 0.000 0.000 0.000 -0.005 0.012 -0.002 0.000
H19 -2.815 -1.691 -1.048 0.000 0.000 0.000 0.016 -0.003 -0.014 0.000
H20 -3.626 0.610 -0.584 0.000 0.000 0.000 -0.021 0.001 0.002 0.000
H21 -2.058 2.468 -0.199 0.000 0.000 0.000 0.005 -0.007 -0.002 0.000

Sum of the work: 1.489 eV. Energy above the relaxed shape: 1.952 eV

**C=C[C@@H](C[C@@H](C=C)C(=O)OC)C(F)(F)F**

atom x y z dx dy dz Fx Fy Fz work
C1 -2.129 1.139 1.388 0.041 0.026 -0.014 -6.319 -3.784 1.981 0.193
C2 -1.157 1.716 0.811 -0.020 -0.042 -0.054 4.573 2.916 -0.383 0.097
C3 0.399 1.455 1.122 0.108 0.110 0.059 -7.941 -9.026 -4.156 1.048
C4 0.913 0.951 -0.234 -0.051 0.015 0.019 2.853 0.180 0.011 0.071
C5 0.323 -0.313 -0.889 0.063 -0.083 0.057 -3.839 1.943 -2.136 0.262
C6 1.132 -0.496 -2.154 0.166 0.084 0.073 -6.691 -0.429 -5.882 0.788
C7 0.466 -0.631 -3.490 0.089 -0.051 -0.069 -9.855 4.272 23.215 1.348
C8 0.201 -1.599 -0.137 -0.057 -0.142 -0.080 3.169 0.869 5.545 0.374
O9 1.042 -1.741 0.833 -0.091 0.003 0.111 -2.745 -0.556 -3.306 0.059
O10 -0.871 -2.363 -0.282 -0.042 -0.152 -0.019 0.635 1.729 -0.692 0.138
C11 -0.960 -3.485 0.596 -0.101 -0.059 0.100 2.115 -2.664 -6.548 0.356
C12 1.003 2.486 1.693 -0.074 0.020 -0.019 4.297 -0.216 6.819 0.226
F13 1.003 3.457 0.945 -0.092 -0.114 -0.004 0.200 5.680 -2.167 0.329
F14 0.494 2.750 2.991 -0.065 -0.063 0.098 0.803 0.298 -2.213 0.144
F15 2.331 2.090 1.906 -0.019 -0.027 -0.021 -0.721 0.990 0.316 0.010
H16 -3.325 1.420 1.275 -0.139 -0.007 0.059 3.410 -0.475 -0.052 0.237
H17 -2.045 0.114 1.922 -0.023 -0.141 -0.124 0.223 2.039 -0.480 0.117
H18 -1.272 2.602 0.216 0.034 -0.014 -0.008 -0.408 0.345 -0.293 0.008
H19 0.297 0.564 1.746 -0.041 0.052 -0.020 0.745 0.295 0.429 0.012
H20 0.911 1.872 -0.964 -0.060 0.087 -0.026 0.134 -2.199 0.970 0.112
H21 1.930 0.485 -0.109 -0.067 -0.172 -0.056 -0.145 1.686 0.200 0.146
H22 -0.808 0.022 -1.086 -0.031 0.002 0.084 2.145 -1.112 -0.470 0.054
H23 2.007 -0.956 -2.252 -0.009 -0.120 -0.117 4.131 -1.254 0.920 -0.003
H24 0.853 -0.695 -4.215 -0.073 0.132 0.102 9.668 -2.053 -17.545 1.383
H25 -0.617 -0.256 -3.417 0.052 0.074 0.111 1.637 -0.838 -0.661 0.025
H26 -1.902 -3.890 0.190 -0.119 0.029 -0.030 0.624 -0.563 1.044 0.061
H27 -0.874 -3.249 1.544 -0.033 -0.044 -0.015 -0.094 1.295 4.617 0.062
H28 0.036 -4.096 0.303 0.038 -0.050 0.056 -2.604 0.630 0.914 0.040

Sum of the work: 7.696 eV. Energy above the relaxed shape: 7.307 eV